# Bonds broken and formed (computed, isolated molecules, 298.15 K, bond dissociation enthalpies in kJ/mol, from a machine-learned potential, ±2 kJ/mol)

NCCNS(=O)(=O)CO + C (methane) → CNS(=O)(=O)CO + CCN (ethylamine)
Broken: N-C in NCCNS(=O)(=O)CO 393, C-H in C (methane) 438
Formed: N-C in CNS(=O)(=O)CO 374, C-H in CCN (ethylamine) 426
ΔH = 831 - 800 = 31 kJ/mol

NCCNS(=O)(=O)CS + [H][H] (hydrogen) → N (ammonia) + CCNS(=O)(=O)CS
Broken: N-C in NCCNS(=O)(=O)CS 372, H-H in [H][H] (hydrogen) 435
Formed: N-H in N (ammonia) 449, C-H in CCNS(=O)(=O)CS 431
ΔH = 807 - 880 = -73 kJ/mol

NCCS(=O)(=O)NCN + BrBr (bromine) → NCBr + NCNS(=O)(=O)CBr
Broken: C-C in NCCS(=O)(=O)NCN 366, Br-Br in BrBr (bromine) 192
Formed: C-Br in NCBr 285, C-Br in NCNS(=O)(=O)CBr 289
ΔH = 558 - 574 = -16 kJ/mol